Reaction thermochemistry, calculated (gas phase, 298.15 K, from a machine-learned potential, ±0.04 eV)

reaction: reaction enthalpy (eV); Gibbs energy of reaction (eV); log10 K
CC(OCN)c1ncc(C(O)C#N)o1 ⇌ CC(OCN)c1ncc(C=O)o1 + hydrogen cyanide (C#N): 0.412; -0.072; 1.2
CC(OCNC(=O)NC1(Cl)CN1)Oc1nc(CNN)no1 + hydrogen chloride (Cl) ⇌ CC(OCNC(=O)NC1CN1)Oc1nc(CNN)no1 + chlorine (ClCl): 1.037; 1.031; -17.4